## Calculated geometry and vibrations of CSCC(=C=O)CC(C)=O, C7H10O2S (isolated molecules, Å, at the energy minimum)

20
CSCC(=C=O)CC(C)=O C7H10O2S
H -0.0547 -0.2849 2.7778
O 0.4091 2.8654 1.8653
H 1.9254 -0.6055 -0.3709
C -2.2668 -0.3581 0.9329
H 1.1466 -1.3005 1.9854
C 0.3351 0.3575 -1.4692
C 0.5894 1.7950 1.4457
H -3.1080 -0.8174 0.4199
H 0.4376 -1.6094 -2.2552
C 0.5600 -0.5876 -2.6155
O -0.5933 1.1320 -1.4331
S -0.9393 -1.5723 0.9515
H 2.1116 1.1185 -0.6289
C 0.3303 -0.5986 1.8082
H -1.9585 0.5325 0.3896
H -0.1499 -0.3880 -3.4117
C 0.8205 0.5752 1.0080
C 1.3875 0.3441 -0.3621
H 1.5807 -0.4915 -2.9873
H -2.5634 -0.1062 1.9495

Harmonic vibrations (cm^-1): 48, 60, 66, 106, 134, 144, 170, 177, 201, 290, 324, 355, 429, 469, 524, 596, 662, 712, 759, 799, 816, 857, 882, 989, 994, 1006, 1039, 1176, 1182, 1208, 1247, 1267, 1352, 1359, 1394, 1428, 1456, 1465, 1473, 1476, 1486, 1493, 1779, 2178, 3035, 3041, 3043, 3045, 3087, 3103, 3114, 3136, 3150, 3165
Zero-point energy: 412 kJ/mol
Entropy at 298.15 K (vibrations below 60 cm^-1 counted as 60): 457.6 J/(mol K)
Rotational constants (GHz): 1.146, 1.059, 0.732